**Enthalpies of homolysis (computed, isolated molecules, 298.15 K, ±2 kJ/mol)**

C#CCC=C([SiH3])C1CC1

bond: radicals formed, enthalpy of homolysis (kJ/mol)
- C-H: C#C[CH]C=C([SiH3])C1CC1 + [H], 320.1
- C-C: C#C[CH2] + [CH]=C([SiH3])C1CC1, 358.4
- Si-H: C#CCC=C([SiH2])C1CC1 + [H], 378.2
- C-Si: C#CCC=[C]C1CC1 + [SiH3], 385.1
- C-H: C#CCC=C([SiH3])[C]1CC1 + [H], 394.5
- C-C: C#CCC=[C][SiH3] + [CH]1CC1, 424.7
- C-H: C#CC[C]=C([SiH3])C1CC1 + [H], 446.7
- C-C: [C]#C + [CH2]C=C([SiH3])C1CC1, 449.0
- C-H: C#CCC=C([SiH3])C1[CH]C1 + [H], 455.0
- C-H: [C]#CCC=C([SiH3])C1CC1 + [H], 557.7

NCc1cccc(N)n1

- C-N: [NH2] + [CH2]c1cccc(N)n1, 312.1
- C-H: N[CH]c1cccc(N)n1 + [H], 322.6
- C-C: [CH2]N + Nc1ccc[c]n1, 387.2
- N-H: [NH]c1cccc(CN)n1 + [H], 396.7
- N-H: [NH]Cc1cccc(N)n1 + [H], 417.9
- C-N: NCc1ccc[c]n1 + [NH2], 438.9
- C-H: NCc1c[c]cc(N)n1 + [H], 467.7
- C-H: NCc1cc[c]c(N)n1 + [H], 474.0
- C-H: NCc1[c]ccc(N)n1 + [H], 478.1

C=CC(O)NC(C)=O

- C-H: C=C[C](O)NC(C)=O + [H], 326.8
- C-O: C=C[CH]NC(C)=O + [OH], 337.6
- C-N: C=C[CH]O + CC([NH])=O, 344.5
- C-C: C=CC(O)N[C]=O + [CH3], 375.4
- C-C: [CH]=C + CC(=O)N[CH]O, 397.8
- C-N: C=CC([NH])O + C[C]=O, 411.3
- C-H: [CH2]C(=O)NC(O)C=C + [H], 420.8
- N-H: C=CC(O)[N]C(C)=O + [H], 457.2
- O-H: C=CC([O])NC(C)=O + [H], 457.2
- C-H: C=[C]C(O)NC(C)=O + [H], 462.7
- C-H: [CH]=CC(O)NC(C)=O + [H], 469.1

NC(=O)C=CCC1CC1

- C-H: NC(=O)C=C[CH]C1CC1 + [H], 341.5
- C-C: [CH2]C=CC(N)=O + [CH]1CC1, 345.3
- C-N: [NH2] + O=[C]C=CCC1CC1, 408.2
- C-C: [CH]=CC(N)=O + [CH2]C1CC1, 414.2
- C-C: N[C]=O + [CH]=CCC1CC1, 419.1
- C-H: NC(=O)C=CC[C]1CC1 + [H], 445.8
- C-H: NC(=O)C=[C]CC1CC1 + [H], 451.5
- C-H: NC(=O)C=CCC1[CH]C1 + [H], 455.1
- C-H: NC(=O)[C]=CCC1CC1 + [H], 460.9
- N-H: [NH]C(=O)C=CCC1CC1 + [H], 465.7

O=C(O)N1CCOC(CO)C1

- C-C: O=C(O)N1C[CH]OCC1 + [CH2]O, 364.9
- C-H: O=C(O)N1[CH]C(CO)OCC1 + [H], 394.6
- C-H: O=C(O)N1[CH]COC(CO)C1 + [H], 397.3
- C-H: O=C(O)N1CCOC([CH]O)C1 + [H], 400.0
- C-O: [CH2]C1CN(C(=O)O)CCO1 + [OH], 401.3
- C-N: O=[C]O + OCC1C[N]CCO1, 403.4
- C-H: O=C(O)N1CCO[C](CO)C1 + [H], 405.5
- C-H: O=C(O)N1C[CH]OC(CO)C1 + [H], 409.4
- O-H: [O]CC1CN(C(=O)O)CCO1 + [H], 445.9
- C-O: O=[C]N1CCOC(CO)C1 + [OH], 452.6
- O-H: [O]C(=O)N1CCOC(CO)C1 + [H], 454.7

COC(=O)c1cc(N)oc1SC

- C-S: COC(=O)c1cc(N)oc1[S] + [CH3], 235.8
- N-H: COC(=O)c1cc([NH])oc1SC + [H], 320.8
- C-O: [CH3] + CSc1oc(N)cc1C([O])=O, 340.6
- C-S: COC(=O)c1[c]oc(N)c1 + C[S], 395.0
- C-H: [CH2]Sc1oc(N)cc1C(=O)OC + [H], 396.4
- C-H: [CH2]OC(=O)c1cc(N)oc1SC + [H], 414.2
- C-O: C[O] + CSc1oc(N)cc1[C]=O, 414.9
- C-N: COC(=O)c1c[c]oc1SC + [NH2], 466.9
- C-C: CO[C]=O + CSc1[c]cc(N)o1, 475.0
- C-H: COC(=O)c1[c]c(N)oc1SC + [H], 506.8

CC(C)(O)C#N

- C-C: [CH3] + C[C](O)C#N, 325.5
- C-O: C[C](C)C#N + [OH], 355.4
- C-H: [CH2]C(C)(O)C#N + [H], 433.2
- O-H: CC(C)([O])C#N + [H], 451.4
- C-C: C[C](C)O + [C]#N, 473.5

O=C(CC(F)(F)F)NCC(F)(F)F

- C-C: O=[C]NCC(F)(F)F + [CH2]C(F)(F)F, 372.5
- C-C: [CH2]NC(=O)CC(F)(F)F + F[C](F)F, 387.4
- C-C: [CH2]C(=O)NCC(F)(F)F + F[C](F)F, 396.4
- C-H: O=C(CC(F)(F)F)N[CH]C(F)(F)F + [H], 399.4
- C-N: [NH]C(=O)CC(F)(F)F + [CH2]C(F)(F)F, 411.3
- C-N: O=[C]CC(F)(F)F + [NH]CC(F)(F)F, 411.9
- C-H: O=C([CH]C(F)(F)F)NCC(F)(F)F + [H], 420.5
- N-H: O=C(CC(F)(F)F)[N]CC(F)(F)F + [H], 461.3
- C-F: O=C(C[C](F)F)NCC(F)(F)F + [F], 529.0
- C-F: O=C(CC(F)(F)F)NC[C](F)F + [F], 534.5